Isomers of C15H27N (computed, gas phase, 298.15 K, machine-learned potential, ±0.7 kcal/mol)

isomer: ΔH relative to the lowest isomer listed (kcal/mol)
- CN[C@@H]1CCC[C@@H]2C[C@H]3CCCC[C@H]3C[C@H]21: 0.0
- C1CCC(CC[C@@]23CCC[C@@H]2CCN3)CC1: 6.0
- C1CC[C@@H]2CC[C@H]3NCCC[C@@H]3CC[C@H]2C1: 9.2
- CC(C)[C@@H]1CCC[C@@H]1/N=C/C1CCCCC1: 12.0
- CN[C@@H]1CC[C@@H]2CCCC[C@@H]3CCC[C@]32C1: 12.6
- CC(C)[C@@H]1CC[C@H]1C[C@@H]1C[C@@]2(CN)CC[C@@H]12: 61.3